## Bond lengths and angles of FC(F)(F)[C@@H]1CC[C@@H]2[C@@H](/C=C\c3cccnc3)O[C@@]23CO[C@H]13 (computed, gas phase, atoms numbered as in the SMILES, hydrogens last)

bond,length (Å)
F1-C2,1.336
C2-F3,1.347
C2-F4,1.330
C2-C5,1.511
C5-C6,1.555
C6-C7,1.546
C7-C8,1.539
C8-C9,1.532
C9-C10,1.490
C10=C11,1.341
C11-C12,1.469
C12:C13,1.397
C13:C14,1.388
C14:C15,1.389
C15:N16,1.336
N16:C17,1.332
C9-O18,1.462
O18-C19,1.440
C19-C20,1.533
C20-O21,1.462
O21-C22,1.440
C22-C5,1.515
C19-C8,1.529
C17:C12,1.399
C22-C19,1.508

angle,value (degrees)
F1-C2-F3,107.0
F1-C2-F4,107.7
F1-C2-C5,110.9
F3-C2-F4,106.8
F3-C2-C5,109.6
F4-C2-C5,114.5
C2-C5-C6,112.3
C2-C5-C22,116.3
C6-C5-C22,105.5
C5-C6-C7,114.3
C6-C7-C8,113.6
C7-C8-C9,111.7
C7-C8-C19,106.8
C9-C8-C19,85.6